**Geometry and vibrations (calculated, gas phase, Å, at the energy minimum)**

**C=CN1[C@H](O)SCC[C@@]1(N)S(C)(=O)=O, C7H14N2O3S2**

Vibrational wavenumbers, cm⁻¹: 52, 68, 88, 99, 169, 180, 193, 221, 246, 259, 264, 282, 320, 337, 342, 396, 401, 418, 427, 498, 514, 547, 557, 578, 652, 668, 710, 716, 744, 762, 818, 912, 919, 946, 955, 970, 980, 984, 998, 1035, 1044, 1103, 1124, 1138, 1173, 1197, 1225, 1264, 1293, 1329, 1332, 1347, 1355, 1362, 1369, 1392, 1443, 1456, 1459, 1463, 1479, 1487, 1646, 1683, 3049, 3064, 3069, 3114, 3127, 3144, 3155, 3166, 3185, 3194, 3258, 3487, 3578, 3695
Zero-point energy: 590 kJ/mol
Entropy at 298.15 K (vibrations below 60 cm^-1 counted as 60): 500.0 J/(mol K)
Rotational constants (GHz): 0.892, 0.474, 0.418

28
C=CN1[C@H](O)SCC[C@@]1(N)S(C)(=O)=O C7H14N2O3S2
C 0.603 0.922 -1.440
H 0.009 1.137 2.404
C -0.349 -0.469 0.331
C 0.085 1.930 0.674
H -2.000 -0.213 -1.024
C -2.448 0.827 0.810
O -0.255 -3.085 0.195
C 1.615 1.634 -1.931
H 2.334 -1.067 -1.061
N -0.142 -0.715 1.742
H 0.649 2.729 0.206
N 0.460 0.688 -0.039
H 2.284 -2.858 -1.023
H 2.387 2.040 -1.291
H -0.585 -1.590 1.998
H -3.498 0.944 0.550
H -2.385 0.670 1.885
C 1.971 -1.941 -0.529
C -1.847 -0.343 0.046
S 0.206 -1.978 -0.601
S -1.666 2.396 0.366
O 0.432 1.914 2.014
H -2.336 -1.275 0.339
H 2.297 -1.946 0.507
H -0.146 0.500 -2.096
H 0.850 -0.794 1.935
O -0.196 -1.891 -1.975
H 1.669 1.834 -2.990

**C=CN1[C@H]2[C@H](O[C@H](C)C=O)[C@@H](C)NC[C@@H]2NCC[C@@H]1S(C)(=O)=O, C15H27N3O4S**

Vibrational wavenumbers, cm⁻¹: 36, 43, 49, 76, 88, 96, 106, 125, 130, 151, 159, 182, 187, 202, 214, 216, 228, 234, 247, 255, 264, 276, 317, 320, 327, 336, 357, 378, 398, 404, 423, 450, 476, 489, 504, 520, 535, 553, 583, 605, 637, 687, 725, 754, 757, 772, 797, 829, 831, 839, 887, 904, 910, 926, 939, 950, 958, 969, 987, 995, 1004, 1028, 1039, 1063, 1082, 1101, 1112, 1126, 1133, 1146, 1155, 1164, 1170, 1177, 1193, 1200, 1209, 1219, 1224, 1236, 1248, 1287, 1289, 1307, 1316, 1330, 1346, 1350, 1353, 1355, 1363, 1371, 1375, 1381, 1386, 1394, 1398, 1410, 1410, 1415, 1417, 1420, 1435, 1460, 1461, 1470, 1479, 1485, 1492, 1496, 1499, 1500, 1507, 1508, 1511, 1682, 1782, 2925, 2927, 2937, 3011, 3022, 3026, 3042, 3046, 3053, 3057, 3058, 3063, 3074, 3086, 3088, 3116, 3117, 3128, 3141, 3157, 3165, 3169, 3180, 3183, 3265, 3506, 3528
Zero-point energy: 1125 kJ/mol
Entropy at 298.15 K (vibrations below 60 cm^-1 counted as 60): 665.9 J/(mol K)
Rotational constants (GHz): 0.306, 0.236, 0.174

50
C=CN1[C@H]2[C@H](O[C@H](C)C=O)[C@@H](C)NC[C@@H]2NCC[C@@H]1S(C)(=O)=O C15H27N3O4S
C 0.404 -3.606 -2.273
H 4.080 -1.767 0.835
H 0.525 -1.845 -0.192
H 1.392 -4.014 -2.086
C 1.361 1.023 -1.628
S 0.496 -1.853 -2.494
C 1.232 2.356 -1.607
H -3.055 0.192 2.746
H 3.207 -0.884 -1.257
H 0.017 -3.985 -3.216
C 1.138 -1.272 -0.892
C -2.024 1.252 -1.192
C -2.571 2.486 -1.889
H -2.820 1.667 3.700
H -2.946 2.232 -2.880
H 3.140 -0.370 2.325
H 2.840 -2.600 -1.147
H 0.968 1.573 0.731
O -0.849 -1.371 -2.634
H -0.878 -0.414 3.515
C 0.526 0.577 0.648
C 2.615 -1.622 -0.717
H 1.690 2.928 -2.398
H -3.399 -0.160 -2.163
H 1.410 1.356 3.095
H -1.207 0.840 -1.785
C -0.973 0.703 0.930
C -2.679 1.217 2.719
N 2.635 -0.412 1.450
H -3.379 2.923 -1.303
C 3.000 -1.641 0.757
O 1.464 -1.589 -3.520
H -1.458 -0.273 0.816
H 1.877 0.553 -2.456
H 0.677 2.885 -0.846
H 1.422 -0.232 3.861
O -1.586 1.665 0.084
C 0.950 0.364 3.077
C -1.207 1.226 2.357
N 0.837 0.121 -0.707
H -0.287 -3.833 -1.466
H -0.839 2.258 2.363
O -3.619 -0.250 -0.162
H 2.531 -2.521 1.227
H -1.775 3.218 -1.999
C 1.207 -0.280 1.719
H 0.731 -1.274 1.759
N -0.461 0.500 3.378
C -3.100 0.193 -1.159
H -3.260 1.759 1.979

**C=CN1[C@H]2[C@@H](O[C@H](C)C=O)[C@H](C)NC[C@@H]2NCC[C@@H]1S(C)(=O)=O, C15H27N3O4S**

Vibrational wavenumbers, cm⁻¹: 24, 45, 56, 69, 82, 86, 102, 115, 126, 131, 159, 168, 175, 184, 204, 214, 220, 227, 234, 265, 274, 288, 303, 314, 331, 343, 347, 358, 381, 416, 449, 457, 475, 499, 520, 544, 563, 582, 608, 650, 690, 701, 721, 735, 769, 785, 795, 811, 817, 846, 872, 884, 903, 907, 918, 948, 960, 972, 979, 994, 1007, 1019, 1028, 1031, 1058, 1065, 1078, 1093, 1106, 1125, 1148, 1157, 1167, 1173, 1200, 1206, 1208, 1220, 1230, 1245, 1265, 1288, 1303, 1310, 1321, 1332, 1336, 1342, 1346, 1356, 1370, 1372, 1385, 1388, 1392, 1395, 1402, 1405, 1413, 1414, 1417, 1419, 1434, 1450, 1455, 1476, 1489, 1492, 1493, 1501, 1505, 1507, 1508, 1514, 1518, 1676, 1794, 2905, 2980, 2998, 3027, 3043, 3046, 3051, 3052, 3054, 3056, 3063, 3065, 3092, 3101, 3106, 3122, 3124, 3133, 3136, 3143, 3170, 3172, 3189, 3200, 3262, 3515, 3547
Zero-point energy: 1126 kJ/mol
Entropy at 298.15 K (vibrations below 60 cm^-1 counted as 60): 671.9 J/(mol K)
Rotational constants (GHz): 0.316, 0.230, 0.178

50
C=CN1[C@H]2[C@@H](O[C@H](C)C=O)[C@H](C)NC[C@@H]2NCC[C@@H]1S(C)(=O)=O C15H27N3O4S
H -0.588 2.776 3.668
H 0.102 3.037 -2.974
C -0.054 -1.799 -2.836
C -3.249 0.873 0.395
C -1.530 -1.570 -2.512
H -2.062 -2.513 -2.379
C 0.301 2.247 -2.267
H 3.475 0.637 -0.757
C 0.700 -0.108 -0.641
H 2.502 -2.919 0.137
H -0.993 0.530 4.746
H 0.497 -3.302 -1.571
O 0.066 0.109 1.632
C -0.672 1.356 -2.018
H -4.275 1.187 0.573
H -0.424 -0.957 3.978
H 1.265 2.244 -1.783
H 3.028 -1.543 -0.804
O -3.701 0.644 -2.153
C -1.622 -0.744 -1.227
N 0.765 -2.347 -1.764
H 0.028 -2.480 -3.682
O -0.993 2.712 1.698
H 2.581 0.671 2.155
H 0.236 -1.993 0.274
H -1.865 -0.142 3.360
H 3.332 2.053 0.278
H -2.870 0.290 1.230
C 3.497 0.976 0.277
H 1.424 0.237 -1.386
S -3.320 -0.162 -1.025
C 1.026 0.593 0.682
N -0.622 0.293 -1.127
C 2.349 -1.850 -0.007
H 0.983 0.938 3.300
H -2.602 1.722 0.199
H -2.005 -1.032 -3.336
H -1.513 -1.389 -0.359
H 0.887 1.668 0.546
C 2.455 0.280 1.144
H 4.489 0.774 0.674
C -0.879 0.013 3.795
C -0.007 0.816 2.841
H 0.388 -0.856 -3.158
H -1.625 1.460 -2.517
C -0.575 2.216 2.712
N 2.702 -1.158 1.225
C 0.914 -1.616 -0.500
O -4.089 -1.335 -0.714
H 2.145 -1.537 1.981

**C=CN1[C@H]2CCN[C@H]2C[C@]2(CO[C@]34NCC[C@H]3S4)CCSC[C@@H]12, C17H27N3OS2**

Vibrational wavenumbers, cm⁻¹: 16, 30, 54, 57, 70, 97, 123, 154, 166, 178, 187, 213, 233, 244, 252, 270, 273, 283, 316, 320, 332, 338, 368, 386, 418, 435, 466, 470, 518, 539, 554, 617, 629, 639, 646, 659, 673, 697, 710, 718, 760, 783, 794, 826, 836, 851, 856, 865, 884, 895, 909, 915, 937, 946, 948, 956, 976, 983, 1004, 1011, 1023, 1028, 1038, 1050, 1061, 1079, 1086, 1098, 1117, 1123, 1133, 1156, 1165, 1174, 1179, 1184, 1196, 1212, 1220, 1232, 1244, 1256, 1270, 1276, 1279, 1296, 1300, 1304, 1313, 1331, 1334, 1338, 1346, 1348, 1356, 1365, 1375, 1381, 1387, 1390, 1395, 1404, 1426, 1430, 1463, 1471, 1475, 1479, 1482, 1486, 1486, 1489, 1493, 1510, 1519, 1554, 1671, 2940, 2956, 3008, 3027, 3035, 3035, 3036, 3051, 3051, 3053, 3055, 3069, 3077, 3100, 3103, 3108, 3109, 3117, 3121, 3127, 3127, 3171, 3175, 3203, 3269, 3510, 3570
Zero-point energy: 1141 kJ/mol
Entropy at 298.15 K (vibrations below 60 cm^-1 counted as 60): 623.1 J/(mol K)
Rotational constants (GHz): 0.296, 0.190, 0.142

50
C=CN1[C@H]2CCN[C@H]2C[C@]2(CO[C@]34NCC[C@H]3S4)CCSC[C@@H]12 C17H27N3OS2
H 0.322 -0.805 3.267
H -0.244 0.394 4.422
H 1.357 0.808 1.010
N 1.050 1.555 1.624
H 3.212 1.861 -1.973
C -1.998 -1.608 2.339
C 1.254 1.146 3.010
H 3.374 -1.372 -3.925
H -3.024 0.361 0.538
C -1.054 0.603 2.379
N 3.060 0.968 -2.418
H 4.556 -1.942 -2.730
H 0.445 -0.675 0.034
H -0.172 -1.071 -1.569
C -2.400 -0.217 -2.757
H -1.846 -2.238 -0.547
H -3.384 -2.037 0.285
H -1.948 0.998 2.884
C -2.143 -0.265 0.321
C -1.221 0.562 -0.598
N -1.433 -0.572 1.584
H -1.216 1.553 -2.492
C 2.637 -1.279 -1.925
H -2.160 -2.521 1.786
H -1.578 -0.841 -3.110
H 2.215 0.649 3.127
C -0.924 1.876 0.129
H -2.664 -2.518 4.092
H 4.698 0.627 -3.695
H -0.229 2.483 -0.451
H -2.928 0.147 -3.637
C 3.777 -1.209 -2.923
S 3.090 -0.860 -0.195
C 4.276 0.232 -2.775
C -1.918 0.947 -1.913
H 5.021 0.289 -1.980
C -2.660 -1.537 -0.353
H 1.262 2.044 3.631
O 1.003 0.616 -1.485
H 1.891 -2.055 -2.030
H -1.870 2.422 0.173
C 2.241 0.110 -1.681
C -0.398 1.726 1.540
S -3.598 -1.221 -1.860
C 0.040 -0.248 -0.883
C 0.064 0.245 3.389
H -2.778 1.578 -1.676
H -0.611 2.654 2.080
H -2.155 -0.755 4.289
C -2.292 -1.608 3.646

**C=CN1[C@H]2CCN[C@H]2C[C@]2(CO[C@@]34NCC[C@@H]3S4)CCSC[C@@H]12, C17H27N3OS2**

Vibrational wavenumbers, cm⁻¹: 45, 48, 68, 80, 89, 105, 137, 154, 172, 192, 197, 229, 237, 250, 254, 267, 286, 312, 324, 337, 346, 358, 367, 381, 417, 427, 451, 477, 542, 549, 594, 619, 631, 634, 645, 674, 682, 688, 709, 723, 764, 789, 809, 820, 847, 854, 874, 881, 886, 902, 918, 926, 937, 946, 954, 972, 978, 994, 1006, 1020, 1029, 1033, 1038, 1050, 1064, 1080, 1084, 1097, 1109, 1123, 1132, 1144, 1158, 1168, 1172, 1183, 1200, 1213, 1217, 1230, 1243, 1255, 1268, 1275, 1283, 1290, 1298, 1305, 1313, 1324, 1329, 1340, 1344, 1354, 1361, 1363, 1375, 1379, 1387, 1392, 1402, 1409, 1423, 1431, 1459, 1467, 1480, 1484, 1487, 1490, 1494, 1496, 1511, 1516, 1520, 1534, 1672, 2933, 2965, 3020, 3031, 3036, 3048, 3050, 3054, 3057, 3062, 3073, 3088, 3093, 3104, 3112, 3114, 3117, 3119, 3125, 3140, 3150, 3168, 3176, 3189, 3260, 3442, 3475
Zero-point energy: 1144 kJ/mol
Entropy at 298.15 K (vibrations below 60 cm^-1 counted as 60): 610.9 J/(mol K)
Rotational constants (GHz): 0.323, 0.191, 0.135

50
C=CN1[C@H]2CCN[C@H]2C[C@]2(CO[C@@]34NCC[C@@H]3S4)CCSC[C@@H]12 C17H27N3OS2
C -0.130 -3.178 2.934
C 2.171 -2.644 2.659
H 1.481 -4.421 3.738
H -0.146 5.094 -2.433
H 2.134 2.969 -1.283
H -2.383 2.260 0.488
H -3.481 -0.407 1.258
S -0.270 -3.769 1.209
H 3.768 0.463 -1.649
H 0.539 1.314 -3.020
S -4.139 1.003 -0.588
C 1.214 -3.376 3.603
H 1.740 -0.595 -2.260
C 3.106 1.038 -1.001
C 0.878 1.332 -1.975
C 2.249 2.030 -1.816
O -0.994 -1.141 1.934
H 3.035 -2.226 3.171
H 1.686 0.653 0.337
C 1.184 -0.085 -1.468
H 3.715 1.526 -0.243
C -0.024 -0.935 -1.134
H -0.451 -1.269 -2.084
H 0.698 3.634 -3.187
C -0.390 3.307 -1.385
H -4.476 -1.220 0.060
H 0.289 -1.837 -0.608
H 2.694 2.254 -2.785
C -0.827 0.015 1.111
H 1.726 -1.227 1.206
H -1.661 0.875 -2.133
H -1.037 -3.260 3.516
H -1.534 0.724 1.533
H 1.189 -2.887 4.579
C -1.395 1.125 -1.092
C -3.630 -0.546 0.187
H -2.614 -1.266 -1.544
N 2.155 0.107 -0.380
C -1.148 -0.221 -0.375
C -2.395 -1.114 -0.485
H -1.001 3.794 -0.638
C 0.081 4.039 -2.400
H 0.163 0.433 1.270
N 1.352 -1.564 2.089
H -2.156 -2.085 -0.049
H 2.513 -3.323 1.877
H -2.774 2.782 -1.143
C -2.580 1.909 -0.525
C 0.028 -2.029 2.045
N -0.151 1.944 -1.123

**C=CN1[C@H]2CCN[C@H]2C[C@@]2(CO[C@]34NCC[C@H]3S4)CCSC[C@@H]12, C17H27N3OS2**

Vibrational wavenumbers, cm⁻¹: 16, 28, 44, 77, 81, 87, 105, 132, 154, 174, 185, 224, 234, 241, 254, 265, 278, 309, 313, 339, 352, 370, 380, 393, 423, 437, 465, 477, 533, 547, 580, 600, 622, 623, 650, 665, 680, 697, 715, 721, 728, 769, 779, 795, 836, 845, 870, 881, 885, 891, 912, 923, 934, 954, 961, 965, 977, 991, 1006, 1022, 1024, 1031, 1040, 1059, 1070, 1078, 1082, 1092, 1122, 1127, 1138, 1145, 1157, 1167, 1196, 1198, 1201, 1213, 1222, 1232, 1249, 1259, 1269, 1271, 1276, 1283, 1296, 1300, 1314, 1317, 1327, 1333, 1344, 1346, 1348, 1354, 1366, 1374, 1394, 1403, 1406, 1409, 1415, 1433, 1450, 1469, 1472, 1474, 1476, 1484, 1487, 1489, 1497, 1517, 1518, 1538, 1672, 2908, 2970, 2990, 2997, 3038, 3042, 3044, 3048, 3048, 3051, 3055, 3062, 3076, 3089, 3093, 3096, 3109, 3114, 3115, 3129, 3130, 3174, 3187, 3195, 3265, 3532, 3550
Zero-point energy: 1141 kJ/mol
Entropy at 298.15 K (vibrations below 60 cm^-1 counted as 60): 622.2 J/(mol K)
Rotational constants (GHz): 0.358, 0.150, 0.116

50
C=CN1[C@H]2CCN[C@H]2C[C@@]2(CO[C@]34NCC[C@H]3S4)CCSC[C@@H]12 C17H27N3OS2
C -1.540 1.540 -1.862
H 4.291 -0.496 1.600
H 1.556 2.417 -2.308
H -5.449 1.790 -1.613
O 1.675 -0.976 1.197
C -3.656 1.150 -0.758
H -2.173 3.515 -1.191
H -1.921 1.053 -2.770
H -3.576 -1.283 -0.006
C 3.853 -3.813 1.075
C 0.486 -1.193 0.444
C 2.689 -1.817 0.873
H 4.822 -2.701 2.667
H -1.140 1.481 1.898
H -3.952 2.085 -2.653
H 4.117 -4.079 0.050
N -2.270 1.037 -0.700
C -1.617 3.076 -2.017
C -1.700 -0.236 -0.239
C -0.605 0.531 1.941
H 0.372 0.716 2.391
H -2.126 3.339 -2.941
C -2.645 -1.147 0.542
H 1.856 -3.645 0.518
C 4.080 -1.443 1.123
C -0.374 0.065 0.498
H 0.091 2.149 0.209
C 0.353 1.196 -0.254
C -1.398 -0.423 2.817
H 1.433 1.068 -0.154
H -0.036 -2.066 0.846
H 5.793 -2.801 1.187
H -0.008 4.351 -2.786
H 3.884 -4.704 1.697
C -0.162 3.553 -2.062
C -4.381 1.700 -1.742
H -4.158 0.804 0.135
N 2.519 -3.197 1.137
H 0.150 3.927 -1.080
C 4.783 -2.703 1.576
S -3.088 -0.608 2.205
H -1.453 -0.828 -1.138
N 0.560 2.350 -2.476
H -2.179 -2.130 0.618
H -0.926 -1.404 2.889
C -0.034 1.248 -1.728
H 0.763 -1.399 -0.597
H 0.236 0.309 -2.216
H -1.489 -0.026 3.826
S 3.694 -1.331 -0.668